## Calculated reaction thermochemistry (gas phase, 298.15 K, ±0.8 kcal/mol)

| reaction | type | reaction enthalpy (kcal/mol) |
| --- | --- | --- |
| C#Cc1nc2ccc(N(C)CCl)cc2[nH]1 + Cl = C#Cc1nc2ccc(N(C)C)cc2[nH]1 + ClCl | reverse of the chlorination of a saturated carbon | 33.6 |
| C#Cc1nc2ccc(N(C)C)c(Cl)c2[nH]1 + Cl = C#Cc1nc2ccc(N(C)C)cc2[nH]1 + ClCl | reverse of the chlorination of the aromatic ring | 28.2 |
| OCOC(=S)CS + Cl = S=C(CS)OCCl + O | reverse of the exchange of chlorine for hydroxyl | 3.5 |
| CC(=S)OCCl + CS = S=C(CS)OCCl + C | reverse of the exchange of groups with methane | -1.7 |
| CC(Br)C(NC=CCN)P(C)C = C=CC(NC=CCN)P(C)C + Br | reverse of the addition of hydrogen bromide to the C=C bond | 18.2 |
| C=CC(NCC(Cl)CN)P(C)C = C=CC(NC=CCN)P(C)C + Cl | reverse of the addition of hydrogen chloride to the C=C bond | 11.6 |
| CC + [N-]=[N+]=Cc1ncccc1NC=O = CC(=O)Nc1cccnc1C=[N+]=[N-] + C | reverse of the exchange of groups with methane | -9.0 |
| [N-]=[N+]=Cc1ncccc1NC(=O)CCl + Cl = CC(=O)Nc1cccnc1C=[N+]=[N-] + ClCl | reverse of the chlorination of a saturated carbon | 27.2 |
| OCC(Cl)C(c1ccccc1)C(F)F + Cl = OCCC(c1ccccc1)C(F)F + ClCl | reverse of the chlorination of a saturated carbon | 28.8 |
| CCCO + FC(F)Cc1ccccc1 = OCCC(c1ccccc1)C(F)F + C | reverse of the exchange of groups with methane | -4.4 |
| CCC(=O)O + CCCl = CC(Cl)CC(=O)O + C | reverse of the exchange of groups with methane | -4.5 |
| CC=CC(=O)O + Cl = CC(Cl)CC(=O)O | reverse of the loss of hydrogen chloride | -13.5 |
| CCc1cnc(C(=O)OCCl)nc1 + Cl = CCc1cnc(C(=O)OC)nc1 + ClCl | reverse of the chlorination of a saturated carbon | 28.1 |
| CCc1cnc(C(=O)OC)nc1Cl + Cl = CCc1cnc(C(=O)OC)nc1 + ClCl | reverse of the chlorination of the aromatic ring | 31.2 |
| O=C(NCBr)c1cc(Br)ccc1Cl + Cl = O=C(NCBr)c1cccc(Br)c1 + ClCl | reverse of the chlorination of the aromatic ring | 26.5 |
| NCNC(=O)c1cccc(Br)c1 + Br = O=C(NCBr)c1cccc(Br)c1 + N | reverse of the exchange of bromine for amino | -1.0 |
| O=P(O)(O)CCO = O=CCP(=O)(O)O + [H][H] | reverse of the hydrogenation of the C=O bond | 19.1 |
| O=CC(Cl)P(=O)(O)O + Cl = O=CCP(=O)(O)O + ClCl | reverse of the chlorination of a saturated carbon | 22.9 |
| CCc1ccco1 = C=Cc1ccco1 + [H][H] | reverse of the hydrogenation of the C=C bond | 27.4 |
| BrCC(Br)c1ccco1 = C=Cc1ccco1 + BrBr | reverse of the addition of bromine to the C=C bond | 24.7 |
| CC(=O)Nc1cc([N+](=O)[O-])cc(OC(C)=O)n1 + O = CC(=O)Nc1cccc(OC(C)=O)n1 + O[N+](=O)[O-] | reverse of the nitration of the aromatic ring with nitric acid | 26.9 |
| CC + CC(=O)Oc1cccc(NC=O)n1 = CC(=O)Nc1cccc(OC(C)=O)n1 + C | reverse of the exchange of groups with methane | -9.2 |
| CC(=O)O + NCC1CCC(N)C(Cl)C1 = CC(=O)NC1CCC(CN)CC1Cl + O | reverse of the hydrolysis of the C(=O)-N bond | -7.0 |
| CC(=O)NC1CCC(CN)CC1(Cl)Cl + Cl = CC(=O)NC1CCC(CN)CC1Cl + ClCl | reverse of the chlorination of a saturated carbon | 27.5 |